## Bonds broken and formed (calculated, isolated molecules, 298.15 K, bond dissociation enthalpies in kJ/mol, machine-learned potential, ±2 kJ/mol)

CC#Cc1ccncn1 + O → CC#CO + c1cncnc1: ΔH 101 kJ/mol
  broken: C-C in CC#Cc1ccncn1 555, O-H in O 496
  formed: C-O in CC#CO 504, C-H in c1cncnc1 446

CSC1(C)CCC1 + CCl → CSC + CC1(Cl)CCC1: ΔH -13 kJ/mol
  broken: S-C in CSC1(C)CCC1 305, C-Cl in CCl 350
  formed: S-C in CSC 304, C-Cl in CC1(Cl)CCC1 364

C#CCCCCC(=C)C + ClCl → Cl + C#CCC(Cl)CCC(=C)C: ΔH -130 kJ/mol
  broken: H-C in C#CCCCCC(=C)C 418, Cl-Cl in ClCl 242
  formed: H-Cl in Cl 431, C-Cl in C#CCC(Cl)CCC(=C)C 359

NCC#CCC=O + C → CC#CCN + CC=O: ΔH 0 kJ/mol
  broken: C-C in NCC#CCC=O 484, C-H in C 438
  formed: C-C in CC#CCN 523, C-H in CC=O 399

CN(C)c1cc(N)no1 + N → CN(C)N + Nc1ccon1: ΔH 134 kJ/mol
  broken: N-C in CN(C)c1cc(N)no1 440, N-H in N 449
  formed: N-N in CN(C)N 261, C-H in Nc1ccon1 494